Calculated geometry (gas phase, Å, at the energy minimum)

C=C[C@H](OC)OC/C=C/SC, C8H14O2S:

Rotational constants (GHz): 1.700, 0.389, 0.376

25
C=C[C@H](OC)OC/C=C/SC C8H14O2S
C 3.2772 1.5201 -0.1851
C 2.1310 1.5754 0.4867
C 1.0282 0.5631 0.3908
O 0.6063 0.1203 1.6621
C 1.6197 -0.5401 2.4046
O 1.4503 -0.4937 -0.4228
C 0.4135 -1.4315 -0.7109
C -0.6590 -0.8456 -1.5710
C -1.9320 -0.7767 -1.1726
S -3.2397 -0.2277 -2.1925
C -4.3651 0.3859 -0.9253
H 4.0215 2.2951 -0.0739
H 3.4865 0.7015 -0.8572
H 1.9209 2.3973 1.1605
H 0.1297 1.0259 -0.0265
H 1.9765 -1.4286 1.8827
H 1.1663 -0.8283 3.3480
H 2.4682 0.1188 2.5947
H -0.0162 -1.8141 0.2176
H 0.9193 -2.2482 -1.2234
H -0.3668 -0.4676 -2.5442
H -2.2166 -1.1276 -0.1852
H -4.5948 -0.4005 -0.2098
H -3.9447 1.2476 -0.4141
H -5.2802 0.6793 -1.4332

C=C[C@H](OC)OC/C=C\SC, C8H14O2S:

Rotational constants (GHz): 1.734, 0.401, 0.374

25
C=C[C@H](OC)OC/C=C\SC C8H14O2S
C -1.5572 3.1272 1.5367
C -1.0661 2.8612 0.3299
C -1.4128 1.6532 -0.4902
O -2.2074 0.7951 0.2676
C -2.7247 -0.2803 -0.4955
O -0.2597 1.0145 -0.9948
C 0.5777 0.4618 0.0171
C 1.8031 -0.0488 -0.6546
C 2.4018 -1.2097 -0.3722
S 1.8828 -2.3116 0.8853
C 2.5463 -3.8457 0.2118
H -2.2522 2.4522 2.0131
H -1.2701 4.0248 2.0648
H -0.3693 3.5381 -0.1495
H -1.9486 1.9557 -1.3973
H -3.3651 -0.8537 0.1673
H -1.9253 -0.9168 -0.8760
H -3.3128 0.0929 -1.3380
H 0.8282 1.2327 0.7534
H 0.0615 -0.3438 0.5452
H 2.2365 0.5884 -1.4149
H 3.3050 -1.4999 -0.8955
H 2.3586 -4.6210 0.9502
H 2.0508 -4.1079 -0.7191
H 3.6190 -3.7585 0.0551

CC(=O)NCC(=O)c1cnn(CN[C@H]2CN[C@H](NN)C2)c1, C12H21N7O2:

Rotational constants (GHz): 0.911, 0.083, 0.080

42
CC(=O)NCC(=O)c1cnn(CN[C@H]2CN[C@H](NN)C2)c1 C12H21N7O2
C 2.6818 5.3594 -5.5012
C 3.0125 4.0648 -4.8024
O 4.0417 3.4448 -5.0148
N 2.0765 3.6161 -3.9309
C 2.2133 2.3364 -3.3008
C 0.9083 1.9572 -2.6363
O -0.0546 2.7033 -2.6731
C 0.8665 0.6646 -1.9595
C 1.8752 -0.3142 -1.8074
N 1.4309 -1.3700 -1.1416
N 0.1376 -1.0837 -0.8674
C -0.6204 -2.0122 -0.0633
N -0.2451 -1.8776 1.3279
C -0.9890 -2.7884 2.2026
C -0.3981 -2.7149 3.6087
N -0.9136 -1.4731 4.1926
C -2.2354 -1.2246 3.5773
N -3.3328 -1.3068 4.5237
N -3.2377 -2.5394 5.2443
C -2.3984 -2.2659 2.4579
C -0.2363 0.1189 -1.3237
H 3.5996 5.9176 -5.6564
H 1.9700 5.9634 -4.9427
H 2.2547 5.1290 -6.4762
H 1.1897 4.0784 -3.8160
H 3.0069 2.3409 -2.5483
H 2.4892 1.5715 -4.0311
H 2.8940 -0.2961 -2.1567
H -0.4347 -3.0114 -0.4705
H -1.6744 -1.7738 -0.1854
H 0.7449 -2.0898 1.3932
H -0.9938 -3.8158 1.8166
H -0.7547 -3.5665 4.1884
H 0.6920 -2.7230 3.6183
H -0.2951 -0.7188 3.9306
H -2.2587 -0.2091 3.1826
H -3.2377 -0.5277 5.1670
H -4.1270 -2.6976 5.6943
H -2.5178 -2.4699 5.9561
H -2.8714 -1.8315 1.5798
H -3.0297 -3.0726 2.8255
H -1.2288 0.5082 -1.1821

N#Cc1c(C(C#N)C#N)nnn1[C@H](CO)S(N)(=O)=O, C8H7N7O3S:

Rotational constants (GHz): 0.667, 0.226, 0.212

26
N#Cc1c(C(C#N)C#N)nnn1[C@H](CO)S(N)(=O)=O C8H7N7O3S
N -0.7345 0.4280 2.8752
C -0.4517 -0.1075 1.8880
C -0.1209 -0.7526 0.6724
C 0.3935 -1.9976 0.3928
C 0.8215 -3.1025 1.3153
C 1.8934 -2.6506 2.2164
N 2.7412 -2.2596 2.8963
C -0.3144 -3.6371 2.0827
N -1.2256 -4.0462 2.6624
N 0.4895 -2.1348 -0.9491
N 0.0667 -1.0425 -1.5183
N -0.3096 -0.1948 -0.5538
C -0.7792 1.1318 -0.8730
C -1.5564 1.1719 -2.1986
O -2.3810 2.3033 -2.2522
S 0.6195 2.2724 -0.9635
N 1.2010 2.2542 0.5524
O 1.6074 1.6932 -1.8062
O 0.0215 3.5395 -1.2451
H 1.2158 -3.9021 0.6850
H -1.4231 1.4793 -0.0654
H -2.2015 0.2969 -2.2303
H -0.8605 1.1105 -3.0371
H -1.8194 3.0852 -2.2629
H 0.9249 3.0411 1.1205
H 2.1817 2.0208 0.5961